# Bond dissociation enthalpy by substituent (computed, isolated molecules, 298.15 K, ±2 kJ/mol)

substituent: molecule; product; bond dissociation enthalpy (kJ/mol)
- carbamoyl: COCC(=O)NCC(N)=O; COCC(=O)[N]CC(N)=O + [H]; 470.5
- fluoro: COCC(=O)NCF; COCC(=O)[N]CF + [H]; 472.9
- chloro: COCC(=O)NCCl; COCC(=O)[N]CCl + [H]; 475.9
- amino: COCC(=O)NCN; COCC(=O)[N]CN + [H]; 469.0
- isopropyl: COCC(=O)NCC(C)C; COCC(=O)[N]CC(C)C + [H]; 462.6
- benzyl: COCC(=O)NCCc1ccccc1; COCC(=O)[N]CCc1ccccc1 + [H]; 466.7
- formyl: COCC(=O)NCC=O; COCC(=O)[N]CC=O + [H]; 473.6
- methylsulfonyl: COCC(=O)NCS(C)(=O)=O; COCC(=O)[N]CS(C)(=O)=O + [H]; 480.6
- aminomethyl: COCC(=O)NCCN; COCC(=O)[N]CCN + [H]; 463.0
- hydroxy: COCC(=O)NCO; COCC(=O)[N]CO + [H]; 470.0
- H: CNC(=O)COC; C[N]C(=O)COC + [H]; 461.7
- vinyl: C=CCNC(=O)COC; C=CC[N]C(=O)COC + [H]; 465.9

- acetyl: CC(=O)CCCCN=[N+]=[N-]; CC(=O)[CH]CCCN=[N+]=[N-] + [H]; 385.5
- hydroxymethyl: [N-]=[N+]=NCCCCCO; [N-]=[N+]=NCCC[CH]CO + [H]; 410.2
- methylthio: CSCCCCN=[N+]=[N-]; CS[CH]CCCN=[N+]=[N-] + [H]; 390.6
- cyclopropyl: [N-]=[N+]=NCCCCC1CC1; [N-]=[N+]=NCCC[CH]C1CC1 + [H]; 406.5
- acetoxy: CC(=O)OCCCCN=[N+]=[N-]; CC(=O)O[CH]CCCN=[N+]=[N-] + [H]; 408.2
- ethynyl: C#CCCCCN=[N+]=[N-]; C#C[CH]CCCN=[N+]=[N-] + [H]; 371.6
- H: CCCCN=[N+]=[N-]; [CH2]CCCN=[N+]=[N-] + [H]; 424.7

- carboxy: CN(C)N1CCC(C(=O)O)CC1; CN(C)N1[CH]CC(C(=O)O)CC1 + [H]; 389.3
- carbamoyl: CN(C)N1CCC(C(N)=O)CC1; CN(C)N1[CH]CC(C(N)=O)CC1 + [H]; 384.6
- acetamido: CC(=O)NC1CCN(N(C)C)CC1; CC(=O)NC1C[CH]N(N(C)C)CC1 + [H]; 385.8
- H: CN(C)N1CCCCC1; CN(C)N1[CH]CCCC1 + [H]; 385.6
- ethyl: CCC1CCN(N(C)C)CC1; CCC1C[CH]N(N(C)C)CC1 + [H]; 385.2
- amino: CN(C)N1CCC(N)CC1; CN(C)N1[CH]CC(N)CC1 + [H]; 384.9
- phenyl: CN(C)N1CCC(c2ccccc2)CC1; CN(C)N1[CH]CC(c2ccccc2)CC1 + [H]; 385.7
- methoxy: COC1CCN(N(C)C)CC1; COC1C[CH]N(N(C)C)CC1 + [H]; 387.0
- hydroxymethyl: CN(C)N1CCC(CO)CC1; CN(C)N1[CH]CC(CO)CC1 + [H]; 385.9
- isopropyl: CC(C)C1CCN(N(C)C)CC1; CC(C)C1C[CH]N(N(C)C)CC1 + [H]; 388.2
- hydroxy: CN(C)N1CCC(O)CC1; CN(C)N1[CH]CC(O)CC1 + [H]; 385.8
- chloro: CN(C)N1CCC(Cl)CC1; CN(C)N1[CH]CC(Cl)CC1 + [H]; 385.6